Conformers, calculated (gas phase, atoms numbered as in the SMILES, hydrogens last, ±0.1 kcal/mol)

CC(=O)O[C@@](O)(C#N)CS:

conformer: shape, ΔE (kcal/mol)
1: C1-C2-O4-C5 -177°; C2-O4-C5-O6 -59°; O4-C5-O6-H14 64°; O4-C5-C9-S10 -60°; C5-C9-S10-H17 -73°; hydrogen bond O6-H···O3 2.04 Å, 0.00
2: C1-C2-O4-C5 -178°; C2-O4-C5-O6 -57°; O4-C5-O6-H14 66°; O4-C5-C9-S10 -176°; C5-C9-S10-H17 -64°; hydrogen bond O6-H···O3 2.02 Å, 0.03
3: C1-C2-O4-C5 -178°; C2-O4-C5-O6 -56°; O4-C5-O6-H14 63°; O4-C5-C9-S10 62°; C5-C9-S10-H17 65°; hydrogen bond O6-H···O3 1.99 Å, 0.14
4: C1-C2-O4-C5 -177°; C2-O4-C5-O6 -58°; O4-C5-O6-H14 65°; O4-C5-C9-S10 -60°; C5-C9-S10-H17 68°; hydrogen bond O6-H···O3 2.03 Å, 0.23
5: C1-C2-O4-C5 -178°; C2-O4-C5-O6 -57°; O4-C5-O6-H14 64°; O4-C5-C9-S10 63°; C5-C9-S10-H17 -74°; hydrogen bond O6-H···O3 2.02 Å, 0.99

CC(=O)O[C@@](O)(C#N)Cc1ccc(N)cc1:

1: C1-C2-O4-C5 -176°; C2-O4-C5-O6 -58°; O4-C5-O6-H20 64°; O4-C5-C9-C10 -59°; C5-C9-C10-C11 90°; hydrogen bond O6-H···O3 2.02 Å, 0.00
2: C1-C2-O4-C5 -178°; C2-O4-C5-O6 -57°; O4-C5-O6-H20 65°; O4-C5-C9-C10 -174°; C5-C9-C10-C11 96°; hydrogen bond O6-H···O3 2.02 Å, 0.17
3: C1-C2-O4-C5 -179°; C2-O4-C5-O6 -55°; O4-C5-O6-H20 63°; O4-C5-C9-C10 61°; C5-C9-C10-C11 84°; hydrogen bond O6-H···O3 2.00 Å, 0.54
4: C1-C2-O4-C5 175°; C2-O4-C5-O6 59°; O4-C5-O6-H20 -66°; O4-C5-C9-C10 -45°; C5-C9-C10-C11 98°; hydrogen bond O6-H···O3 2.06 Å, 2.13